Geometry of CC[C@H]1CCC[C@H]2[C@H](NC)CN[C@H]3CSCC[C@]123, C15H28N2S, calculated (isolated molecules, Å, at the energy minimum)

46
CC[C@H]1CCC[C@H]2[C@H](NC)CN[C@H]3CSCC[C@]123
H -1.088 -0.029 -3.498
C 0.122 2.342 -1.886
C -0.053 0.220 1.885
C -0.664 0.269 -0.616
H 2.784 -1.863 -2.154
H 0.651 -2.454 0.884
H 2.072 0.602 -0.468
C 1.903 -0.429 -0.761
H 0.395 3.392 -1.771
C 0.454 -0.619 -1.249
H -2.289 -1.905 0.305
C -1.062 -0.204 0.808
H 0.766 0.996 4.446
C 0.185 1.725 1.796
N -0.535 -0.194 3.198
H 0.998 1.812 -2.260
H -2.297 -0.856 -1.522
H 2.079 -1.030 0.133
H -2.714 0.775 -1.038
H 0.930 2.037 2.528
H 0.887 -2.705 -1.569
C 0.430 -0.033 4.274
S -1.210 2.342 -3.105
H -0.005 -0.405 5.201
H -0.521 -3.597 0.275
H -2.725 0.598 -3.455
H 2.798 -0.196 -2.719
C 2.909 -0.827 -1.835
H -1.289 2.274 -0.301
C -0.243 -2.541 0.262
C -1.932 0.170 -1.503
C -1.367 -1.704 0.856
C -0.335 1.778 -0.549
H 0.860 3.079 0.441
H -1.386 0.311 3.416
H 1.308 -0.639 4.052
H -1.991 0.333 1.057
H 0.483 -0.359 -2.310
H -0.767 2.226 2.048
C 0.070 -2.105 -1.165
H -1.546 -1.987 1.891
C -1.761 0.626 -2.946
N 0.660 2.087 0.472
H -0.797 -2.310 -1.797
H 3.931 -0.715 -1.474
H 0.900 -0.287 1.725

Rotational constants (GHz): 0.535, 0.308, 0.277